# Conformers of O=C(N1CCC[C@H]1OC(F)(F)F)n1nccc1[N+](=O)[O-], calculated (isolated molecules, atoms numbered as in the SMILES, hydrogens last, ±0.004 eV)

conformer	shape	ΔE (eV)
1	O1-C2-N3-C4 0°; C6-C7-O8-C9 -105°; C7-O8-C9-F10 56°; O1-C2-N13-N14 112°; C16-C17-N18-O19 -20°	0.000
2	O1-C2-N3-C4 -9°; C6-C7-O8-C9 -153°; C7-O8-C9-F10 177°; O1-C2-N13-N14 119°; C16-C17-N18-O19 156°	0.040
3	O1-C2-N3-C4 164°; C6-C7-O8-C9 -168°; C7-O8-C9-F10 -66°; O1-C2-N13-N14 119°; C16-C17-N18-O19 -26°	0.043
4	O1-C2-N3-C4 -3°; C6-C7-O8-C9 -100°; C7-O8-C9-F10 179°; O1-C2-N13-N14 -86°; C16-C17-N18-O19 13°	0.046
5	O1-C2-N3-C4 -174°; C6-C7-O8-C9 -102°; C7-O8-C9-F10 -63°; O1-C2-N13-N14 -120°; C16-C17-N18-O19 -151°	0.080